Dissociation curves of trimethylamine (CN(C)C) and methylphosphine (CP), N···P, calculated (gas phase, molecules kept rigid in the shapes that they have in contact, zero with the same shapes far apart, ±0.004 eV)

distance (Å)	energy (eV)
2.71	-0.061
2.91	-0.118
3.11	-0.131
3.31	-0.123
3.51	-0.106
3.81	-0.079
4.11	-0.057
4.61	-0.031
5.11	-0.016
6.11	-0.004
7.11	-0.001
9.11	0.000